# Bond dissociation enthalpy by substituent, computed (gas phase, 298.15 K, ±2 kJ/mol)

| substituent | molecule | product | bond dissociation enthalpy (kJ/mol) |
| --- | --- | --- | --- |
| dimethylamino | CN(C)CCCCC(=O)N=[N+]=[N-] | CN(C)CCC[CH]C(=O)N=[N+]=[N-] + [H] | 385 |
| methoxy | COCCCCC(=O)N=[N+]=[N-] | COCCC[CH]C(=O)N=[N+]=[N-] + [H] | 388 |
| formyl | [N-]=[N+]=NC(=O)CCCCC=O | [N-]=[N+]=NC(=O)[CH]CCCC=O + [H] | 388 |
| methoxycarbonyl | COC(=O)CCCCC(=O)N=[N+]=[N-] | COC(=O)CCC[CH]C(=O)N=[N+]=[N-] + [H] | 388 |
| carbamoyl | [N-]=[N+]=NC(=O)CCCCC(N)=O | [N-]=[N+]=NC(=O)[CH]CCCC(N)=O + [H] | 382 |
| cyano | N#CCCCCC(=O)N=[N+]=[N-] | N#CCCC[CH]C(=O)N=[N+]=[N-] + [H] | 390 |
| H | CCCCC(=O)N=[N+]=[N-] | CCC[CH]C(=O)N=[N+]=[N-] + [H] | 387 |
| trifluoromethyl | [N-]=[N+]=NC(=O)CCCCC(F)(F)F | [N-]=[N+]=NC(=O)[CH]CCCC(F)(F)F + [H] | 389 |

| substituent | molecule | product | bond dissociation enthalpy (kJ/mol) |
| --- | --- | --- | --- |
| nitro | COC(NC(=O)c1ccccc1)[N+](=O)[O-] | COC(NC(=O)c1c[c]ccc1)[N+](=O)[O-] + [H] | 473 |
| phenyl | COC(NC(=O)c1ccccc1)c1ccccc1 | COC(NC(=O)c1c[c]ccc1)c1ccccc1 + [H] | 472 |
| fluoro | COC(F)NC(=O)c1ccccc1 | COC(F)NC(=O)c1c[c]ccc1 + [H] | 473 |
| carbamoyl | COC(NC(=O)c1ccccc1)C(N)=O | COC(NC(=O)c1c[c]ccc1)C(N)=O + [H] | 472 |
| methylthio | COC(NC(=O)c1ccccc1)SC | COC(NC(=O)c1c[c]ccc1)SC + [H] | 472 |
| hydroxy | COC(O)NC(=O)c1ccccc1 | COC(O)NC(=O)c1c[c]ccc1 + [H] | 473 |
| H | COCNC(=O)c1ccccc1 | COCNC(=O)c1c[c]ccc1 + [H] | 472 |
| cyano | COC(C#N)NC(=O)c1ccccc1 | COC(C#N)NC(=O)c1c[c]ccc1 + [H] | 473 |
| methoxycarbonyl | COC(=O)C(NC(=O)c1ccccc1)OC | COC(=O)C(NC(=O)c1c[c]ccc1)OC + [H] | 473 |
| tert-butyl | COC(NC(=O)c1ccccc1)C(C)(C)C | COC(NC(=O)c1c[c]ccc1)C(C)(C)C + [H] | 472 |
| aminomethyl | COC(CN)NC(=O)c1ccccc1 | COC(CN)NC(=O)c1c[c]ccc1 + [H] | 472 |
| ethyl | CCC(NC(=O)c1ccccc1)OC | CCC(NC(=O)c1c[c]ccc1)OC + [H] | 472 |